Computed bond dissociation enthalpies (gas phase, 298.15 K, some bonds left out, machine-learned potential, ±0.4 kcal/mol)

CS(=O)CCS:

bond	radicals formed	bond dissociation enthalpy (kcal/mol)
C-S	C[S]=O + [CH2]CS	53.3
C-S	methyl radical, [CH3] + O=[S]CCS	54.5
C-S	[CH2]CS(C)=O + sulfanyl radical, [SH]	73.2
C-C	[CH2]S(C)=O + [CH2]S	83.5
S-H	CS(=O)CC[S] + hydrogen atom, [H]	87.6
C-H	CS(=O)C[CH]S + hydrogen atom, [H]	91.5
C-H	CS(=O)[CH]CS + hydrogen atom, [H]	97.2
C-H	[CH2]S(=O)CCS + hydrogen atom, [H]	101.8

CSCCC(=O)O:

bond	radicals formed	bond dissociation enthalpy (kcal/mol)
C-S	C[S] + [CH2]CC(=O)O	72.4
C-S	methyl radical, [CH3] + O=C(O)CC[S]	73.3
C-C	[CH2]SC + [CH2]C(=O)O	77.9
C-C	[CH2]CSC + O=[C]O	91.6
C-H	CSC[CH]C(=O)O + hydrogen atom, [H]	92.1
C-H	CS[CH]CC(=O)O + hydrogen atom, [H]	92.9
C-H	[CH2]SCCC(=O)O + hydrogen atom, [H]	93.4
C-O	CSCC[C]=O + hydroxyl radical, [OH]	109.2
O-H	CSCCC([O])=O + hydrogen atom, [H]	110.1

CSCCC(=O)OO:

bond	radicals formed	bond dissociation enthalpy (kcal/mol)
O-O	CSCCC([O])=O + hydroxyl radical, [OH]	46.4
C-S	C[S] + [CH2]CC(=O)OO	72.8
C-S	methyl radical, [CH3] + O=C(CC[S])OO	73.7
C-C	[CH2]SC + [CH2]C(=O)OO	78.0
C-O	CSCC[C]=O + [O]O	82.3
C-H	CSC[CH]C(=O)OO + hydrogen atom, [H]	92.3
C-H	CS[CH]CC(=O)OO + hydrogen atom, [H]	93.2
C-H	[CH2]SCCC(=O)OO + hydrogen atom, [H]	93.8
O-H	CSCCC(=O)O[O] + hydrogen atom, [H]	97.6

CSCCC(C)=O:

bond	radicals formed	bond dissociation enthalpy (kcal/mol)
C-S	C[S] + [CH2]CC(C)=O	72.6
C-S	methyl radical, [CH3] + CC(=O)CC[S]	73.2
C-C	[CH2]SC + [CH2]C(C)=O	76.2
C-C	[CH2]CSC + acetyl radical, C[C]=O	82.6
C-C	CSCC[C]=O + methyl radical, [CH3]	84.6
C-H	CSC[CH]C(C)=O + hydrogen atom, [H]	90.0
C-H	CS[CH]CC(C)=O + hydrogen atom, [H]	92.4
C-H	[CH2]SCCC(C)=O + hydrogen atom, [H]	93.3
C-H	[CH2]C(=O)CCSC + hydrogen atom, [H]	96.4

CSCCC(N)=O:

bond	radicals formed	bond dissociation enthalpy (kcal/mol)
C-S	C[S] + [CH2]CC(N)=O	73.0
C-S	methyl radical, [CH3] + NC(=O)CC[S]	73.4
C-C	[CH2]SC + [CH2]C(N)=O	78.7
C-C	[CH2]CSC + N[C]=O	86.5
C-H	CS[CH]CC(N)=O + hydrogen atom, [H]	92.0
C-H	CSC[CH]C(N)=O + hydrogen atom, [H]	92.5
C-H	[CH2]SCCC(N)=O + hydrogen atom, [H]	93.4
C-N	CSCC[C]=O + amino radical, [NH2]	98.8
N-H	CSCCC([NH])=O + hydrogen atom, [H]	112.6

CSCCCC#N:

bond	radicals formed	bond dissociation enthalpy (kcal/mol)
C-S	C[S] + [CH2]CCC#N	73.4
C-S	methyl radical, [CH3] + N#CCCC[S]	73.5
C-C	[CH2]CSC + [CH2]C#N	82.8
C-C	[CH2]SC + [CH2]CC#N	83.4
C-H	CS[CH]CCC#N + hydrogen atom, [H]	92.7
C-H	[CH2]SCCCC#N + hydrogen atom, [H]	93.4
C-H	CSCC[CH]C#N + hydrogen atom, [H]	93.8
C-H	CSC[CH]CC#N + hydrogen atom, [H]	99.2
C-C	[CH2]CCSC + [C]#N	121.6